## Isomers of C16H19BrN2O2S (calculated, isolated molecules, 298.15 K, ±1.3 kJ/mol)

isomer	ΔH relative to the lowest isomer listed (kJ/mol)
CN(C)[C@H]1C[C@@H](O)c2ccncc2[C@H](Oc2cscc2Br)C1	0.0
CN(C)[C@@H]1C[C@@H](O)c2ccncc2[C@@H](Oc2cscc2Br)C1	4.9
CN(C)[C@@H]1C[C@@H](O)c2ccncc2[C@H](Oc2cscc2Br)C1	5.4
CN(C)[C@@H]1C[C@H](O)c2ccncc2[C@H](Oc2cscc2Br)C1	6.7